**Enthalpies of isomers, calculated (isolated molecules, 298.15 K)**

C9H12N2O (±0.9 kJ/mol)

isomer: enthalpy above the lowest of these (kJ/mol)
C/N=C(\N)COc1ccccc1: 0
C/N=C(/N)COc1ccccc1: 14

C5H5BF3NO2 (±2 kJ/mol)

OB(O)n1ccc(C(F)(F)F)c1: 0
OB(O)c1ccc(C(F)(F)F)[nH]1: 48
OB(OC(F)(F)F)c1ccc[nH]1: 61

C14H12O (±3 kJ/mol)

O=Cc1ccc(Cc2ccccc2)cc1: 0
C=Cc1ccc(Oc2ccccc2)cc1: 76
c1ccc(-c2ccc([C@@H]3CO3)cc2)cc1: 94